## Deprotonation enthalpies, computed (isolated molecules, 298.15 K, from a machine-learned potential, ±0.6 kcal/mol)

### CC(=O)Nc1ccncc1C(C)(C)C

ion formed: atom | deprotonation enthalpy (kcal/mol)
- CC(=O)[N-]c1ccncc1C(C)(C)C: N | 337.9
- [CH2-]C(=O)Nc1ccncc1C(C)(C)C: C | 360.4

### C=CC(N)C(=O)NCC1CC1

- C=CC(N)C(=O)[N-]CC1CC1: N | 354.7
- C=C[C-](N)C(=O)NCC1CC1: C | 357.5
- C=CC([NH-])C(=O)NCC1CC1: N | 375.8

### CP(C)c1[nH]cc(C(=O)C2CC(N)S2)c1C#N

- CP(C)c1[n-]cc(C(=O)C2CC(N)S2)c1C#N: N | 326.4
- CP(C)c1[nH]cc(C(=O)[C-]2CC(N)S2)c1C#N: C | 356.4

### CC(=O)CC=CN=[N+]=[N-]

- CC(=O)[CH-]C=CN=[N+]=[N-]: C | 345.7
- [CH2-]C(=O)CC=CN=[N+]=[N-]: C | 361.3

### O=[N+]([O-])c1nc(S(=O)(=O)c2ccccc2C(F)(F)F)c[nH]1

- O=[N+]([O-])c1nc(S(=O)(=O)c2ccccc2C(F)(F)F)c[n-]1: N | 311.9

### CC(=O)CC(C)C=O

- CC(=O)C[C-](C)C=O: C | 353.8
- CC(=O)[CH-]C(C)C=O: C | 355.7
- [CH2-]C(=O)CC(C)C=O: C | 359.1